Calculated effects of one substituent (gas phase, 298.15 K, ±2 kJ/mol)

Bond dissociation enthalpy:

substituent,molecule,product,bond dissociation enthalpy (kJ/mol)
ethynyl,C#CCNS(C)(=O)=O,C#C[CH]NS(C)(=O)=O + [H],353
methoxycarbonyl,COC(=O)CNS(C)(=O)=O,COC(=O)[CH]NS(C)(=O)=O + [H],359
dimethylamino,CN(C)CNS(C)(=O)=O,CN(C)[CH]NS(C)(=O)=O + [H],384
methylthio,CSCNS(C)(=O)=O,CS[CH]NS(C)(=O)=O + [H],386
aminomethyl,CS(=O)(=O)NCCN,CS(=O)(=O)N[CH]CN + [H],393
acetamido,CC(=O)NCNS(C)(=O)=O,CC(=O)N[CH]NS(C)(=O)=O + [H],396
ethyl,CCCNS(C)(=O)=O,CC[CH]NS(C)(=O)=O + [H],397
benzyl,CS(=O)(=O)NCCc1ccccc1,CS(=O)(=O)N[CH]Cc1ccccc1 + [H],398
hydroxymethyl,CS(=O)(=O)NCCO,CS(=O)(=O)N[CH]CO + [H],398
hydroxy,CS(=O)(=O)NCO,CS(=O)(=O)N[CH]O + [H],402
trifluoromethyl,CS(=O)(=O)NCC(F)(F)F,CS(=O)(=O)N[CH]C(F)(F)F + [H],404
acetoxy,CC(=O)OCNS(C)(=O)=O,CC(=O)O[CH]NS(C)(=O)=O + [H],415

Deprotonation enthalpy:

substituent,molecule,product,deprotonation enthalpy (kJ/mol)
methylsulfonyl,CS(=O)(=O)CNC(=O)C(N)CO,CS(=O)(=O)CNC(=O)C([NH-])CO,1504
carboxy,NC(CO)C(=O)NCC(=O)O,[NH-]C(CO)C(=O)NCC(=O)O,1505
hydroxymethyl,NC(CO)C(=O)NCCO,[NH-]C(CO)C(=O)NCCO,1515
acetyl,CC(=O)CNC(=O)C(N)CO,CC(=O)CNC(=O)C([NH-])CO,1520
nitro,NC(CO)C(=O)NC[N+](=O)[O-],[NH-]C(CO)C(=O)NC[N+](=O)[O-],1522
trifluoromethyl,NC(CO)C(=O)NCC(F)(F)F,[NH-]C(CO)C(=O)NCC(F)(F)F,1523
methylthio,CSCNC(=O)C(N)CO,CSCNC(=O)C([NH-])CO,1527
benzyl,NC(CO)C(=O)NCCc1ccccc1,[NH-]C(CO)C(=O)NCCc1ccccc1,1535
aminomethyl,NCCNC(=O)C(N)CO,[NH-]C(CO)C(=O)NCCN,1535
amino,NCNC(=O)C(N)CO,[NH-]C(CO)C(=O)NCN,1536
cyclopropyl,NC(CO)C(=O)NCC1CC1,[NH-]C(CO)C(=O)NCC1CC1,1538
phenyl,NC(CO)C(=O)NCc1ccccc1,[NH-]C(CO)C(=O)NCc1ccccc1,1548

substituent,molecule,product,deprotonation enthalpy (kJ/mol)
bromo,COCC(O)CBr,COCC([O-])CBr,1510
formyl,COCC(O)CC=O,COCC([O-])CC=O,1520
benzyl,COCC(O)CCc1ccccc1,COCC([O-])CCc1ccccc1,1535
methylthio,COCC(O)CSC,COCC([O-])CSC,1535
aminomethyl,COCC(O)CCN,COCC([O-])CCN,1541
tert-butyl,COCC(O)CC(C)(C)C,COCC([O-])CC(C)(C)C,1544
vinyl,C=CCC(O)COC,C=CCC([O-])COC,1549
dimethylamino,COCC(O)CN(C)C,COCC([O-])CN(C)C,1555
isopropyl,COCC(O)CC(C)C,COCC([O-])CC(C)C,1558
ethyl,CCCC(O)COC,CCCC([O-])COC,1559
cyclopropyl,COCC(O)CC1CC1,COCC([O-])CC1CC1,1560
H,COCC(C)O,COCC(C)[O-],1566